# Computed effects of one substituent (gas phase, 298.15 K, machine-learned potential, ±0.6 kcal/mol)

## Deprotonation enthalpy

substituent     molecule                        product                             deprotonation enthalpy (kcal/mol)
2-oxopropyl     C=C(C)CC(=O)OC(C)CCC(C)=O       C=C(C)[CH-]C(=O)OC(C)CCC(C)=O       349.3
4-chlorophenyl  C=C(C)CC(=O)OC(C)Cc1ccc(Cl)cc1  C=C(C)[CH-]C(=O)OC(C)Cc1ccc(Cl)cc1  351.9
allyl           C=CCCC(C)OC(=O)CC(=C)C          C=CCCC(C)OC(=O)[CH-]C(=C)C          355.3
phenyl          C=C(C)CC(=O)OC(C)Cc1ccccc1      C=C(C)[CH-]C(=O)OC(C)Cc1ccccc1      357.2
H               C=C(C)CC(=O)OC(C)C              C=C(C)[CH-]C(=O)OC(C)C              357.3
cyclobutyl      C=C(C)CC(=O)OC(C)CC1CCC1        C=C(C)[CH-]C(=O)OC(C)CC1CCC1        357.6

## Hydrogenation of the C=O bond with [H][H]

substituent     molecule        product        reaction enthalpy (kcal/mol)
carboxy         CCC(=O)C(=O)O   CCC(O)C(=O)O   -18.9
carboxymethyl   CCC(=O)CC(=O)O  CCC(O)CC(=O)O  -17.7
fluoromethyl    CCC(=O)CF       CCC(O)CF       -16.8
methoxymethyl   CCC(=O)COC      CCC(O)COC      -16.8
H               CCC=O           CCCO           -16.0
hydroxymethyl   CCC(=O)CO       CCC(O)CO       -13.3
ethyl           CCC(=O)CC       CCC(O)CC       -12.8
vinyl           C=CC(=O)CC      C=CC(O)CC      -12.7
2-hydroxyethyl  CCC(=O)CCO      CCC(O)CCO      -12.2

## Hydrolysis of the C(=O)-O bond with O

substituent     molecule                    product                         reaction enthalpy (kcal/mol)
nitro           O=C(O)CC(=O)OC[N+](=O)[O-]  O=C(O)CC(=O)O + O=[N+]([O-])CO  -0.2
chloro          O=C(O)CC(=O)OCCl            O=C(O)CC(=O)O + OCCl            0.5
bromo           O=C(O)CC(=O)OCBr            O=C(O)CC(=O)O + OCBr            0.6
methylsulfonyl  CS(=O)(=O)COC(=O)CC(=O)O    CS(=O)(=O)CO + O=C(O)CC(=O)O    0.8
formyl          O=CCOC(=O)CC(=O)O           O=C(O)CC(=O)O + O=CCO           1.1
methoxy         COCOC(=O)CC(=O)O            COCO + O=C(O)CC(=O)O            1.5
carboxy         O=C(O)COC(=O)CC(=O)O        O=C(O)CC(=O)O + O=C(O)CO        1.6
methylthio      CSCOC(=O)CC(=O)O            CSCO + O=C(O)CC(=O)O            2.8
hydroxy         O=C(O)CC(=O)OCO             O=C(O)CC(=O)O + OCO             3.5
aminomethyl     NCCOC(=O)CC(=O)O            NCCO + O=C(O)CC(=O)O            5.0
ethyl           CCCOC(=O)CC(=O)O            CCCO + O=C(O)CC(=O)O            5.6
hydroxymethyl   O=C(O)CC(=O)OCCO            O=C(O)CC(=O)O + OCCO            6.1